Proton affinities of CCOC1CSC(S)C1 (calculated, gas phase, 298.15 K, ±0.5 kcal/mol)

| ion formed | atom | proton affinity (kcal/mol) |
| --- | --- | --- |
| CC[OH+]C1CSC(S)C1 | O | 206.4 |
| CCOC1C[SH+]C(S)C1 | S | 205.2 |